**Electron affinities of radicals (computed, isolated molecules, 298.15 K, ±0.6 kcal/mol)**

| radical | anion | electron affinity (kcal/mol) |
| --- | --- | --- |
| CCCC[CH]C#N | CCCC[CH-]C#N | 32.1 |
| CC(=O)C([NH])C(=O)OCCc1ccccc1 | CC(=O)C([NH-])C(=O)OCCc1ccccc1 | 41.1 |
| CC(=O)[C](N)C(=O)OCCc1ccccc1 | CC(=O)[C-](N)C(=O)OCCc1ccccc1 | 43.8 |
| CC[C]1C(=O)OCC1F | CC[C-]1C(=O)OCC1F | 54.2 |
| [CH2]C(=O)C(N)C(=O)OCCc1ccccc1 | [CH2-]C(=O)C(N)C(=O)OCCc1ccccc1 | 55.8 |
| [NH]C(=O)C1(Br)CCC1Cl | [NH-]C(=O)C1(Br)CCC1Cl | 78.3 |